# Calculated enthalpies of isomers of C7H12F2S (gas phase, 298.15 K, ±0.5 kcal/mol)

| isomer | enthalpy above the lowest of these (kcal/mol) |
| --- | --- |
| CC[C@@H]1C[C@H](C(F)F)[C@H]1S | 21.1 |
| FC(F)[C@@H]1CCCCCS1 | 9.4 |
| CS[C@@H]1CCC[C@H]1C(F)F | 7.6 |
| CC[C@@H]1CSC[C@H]1C(F)F | 4.8 |
| CS[C@@]1(F)CCC[C@@H](F)C1 | 4.2 |
| FC(F)[C@@H]1CCC[C@H](S)C1 | 0.0 |